## Computed electron affinities of radicals (gas phase, 298.15 K, ±2 kJ/mol)

radical: anion | electron affinity (kJ/mol)
C=C[N]CC1CCSC1: C=C[N-]CC1CCSC1 | 150.5
CC(C)CC([O])CCN: CC(C)CC([O-])CCN | 226.3
FC(F)C1CC[N]S1: FC(F)C1CC[N-]S1 | 107.3